## Bonds broken and formed (computed, isolated molecules, 298.15 K, bond dissociation enthalpies in kcal/mol, ±0.6 kcal/mol)

O=C(CF)Nc1cccc(C(=O)O)c1 + hydrogen sulfide, S → O=C(CF)Nc1cccc(S)c1 + formic acid, O=CO
Broken: C-C in O=C(CF)Nc1cccc(C(=O)O)c1 106.9, S-H in hydrogen sulfide, S 90.9
Formed: C-S in O=C(CF)Nc1cccc(S)c1 88.0, C-H in formic acid, O=CO 98.4
ΔH = 197.8 - 186.4 = 11.4 kcal/mol